**Calculated bond dissociation enthalpies (gas phase, 298.15 K, some bonds left out, ±0.6 kcal/mol)**

C=C(SCN)C1CC1

| bond | radicals formed | bond dissociation enthalpy (kcal/mol) |
| --- | --- | --- |
| C-S | C=C([S])C1CC1 + [CH2]N | 62.7 |
| C-N | [CH2]SC(=C)C1CC1 + [NH2] | 80.1 |
| C-S | C=[C]C1CC1 + NC[S] | 83.2 |
| C-H | C=C(S[CH]N)C1CC1 + [H] | 90.5 |
| C-H | C=C(SCN)[C]1CC1 + [H] | 96.4 |
| N-H | C=C(SC[NH])C1CC1 + [H] | 100.7 |
| C-C | C=[C]SCN + [CH]1CC1 | 102.6 |
| C-H | C=C(SCN)C1[CH]C1 + [H] | 108.9 |
| C-H | [CH]=C(SCN)C1CC1 + [H] | 110.9 |

C=C(c1cc(OC(F)(F)F)n(CCO)c1C)[Si](C)(C)C

| bond | radicals formed | bond dissociation enthalpy (kcal/mol) |
| --- | --- | --- |
| C-O | C=C(c1cc([O])n(CCO)c1C)[Si](C)(C)C + F[C](F)F | 59.7 |
| C-N | C=C(C1=C(C)[N]C(OC(F)(F)F)=C1)[Si](C)(C)C + [CH2]CO | 70.0 |
| C-C | [CH2]n1c(OC(F)(F)F)cc(C(=C)[Si](C)(C)C)c1C + [CH2]O | 81.2 |
| C-H | [CH2]c1c(C(=C)[Si](C)(C)C)cc(OC(F)(F)F)n1CCO + [H] | 86.6 |
| C-Si | C=C(c1cc(OC(F)(F)F)n(CCO)c1C)[Si](C)C + [CH3] | 91.7 |
| C-Si | C=[C]c1cc(OC(F)(F)F)n(CCO)c1C + C[Si](C)C | 93.5 |
| C-H | C=C(c1cc(OC(F)(F)F)n([CH]CO)c1C)[Si](C)(C)C + [H] | 96.0 |
| C-O | [CH2]Cn1c(OC(F)(F)F)cc(C(=C)[Si](C)(C)C)c1C + [OH] | 96.1 |
| C-H | C=C(c1cc(OC(F)(F)F)n(C[CH]O)c1C)[Si](C)(C)C + [H] | 96.4 |
| C-H | [CH2][Si](C)(C)C(=C)c1cc(OC(F)(F)F)n(CCO)c1C + [H] | 101.6 |
| O-H | C=C(c1cc(OC(F)(F)F)n(CC[O])c1C)[Si](C)(C)C + [H] | 106.7 |
| C-H | [CH]=C(c1cc(OC(F)(F)F)n(CCO)c1C)[Si](C)(C)C + [H] | 107.7 |
| C-C | C=C(c1[c]n(CCO)c(OC(F)(F)F)c1)[Si](C)(C)C + [CH3] | 109.8 |
| C-C | C=[C][Si](C)(C)C + Cc1[c]cc(OC(F)(F)F)n1CCO | 113.6 |
| C-O | C=C(c1c[c]n(CCO)c1C)[Si](C)(C)C + [O]C(F)(F)F | 115.8 |
| C-H | C=C(c1[c]c(OC(F)(F)F)n(CCO)c1C)[Si](C)(C)C + [H] | 120.1 |
| C-F | C=C(c1cc(O[C](F)F)n(CCO)c1C)[Si](C)(C)C + [F] | 128.6 |

C=C(c1cc2cc([Si](C)(C)C)ccc2cc1C)N(C)C

| bond | radicals formed | bond dissociation enthalpy (kcal/mol) |
| --- | --- | --- |
| C-N | C=C([N]C)c1cc2cc([Si](C)(C)C)ccc2cc1C + [CH3] | 70.7 |
| C-N | C=[C]c1cc2cc([Si](C)(C)C)ccc2cc1C + C[N]C | 85.4 |
| C-H | [CH2]c1cc2ccc([Si](C)(C)C)cc2cc1C(=C)N(C)C + [H] | 89.0 |
| C-H | [CH2]N(C)C(=C)c1cc2cc([Si](C)(C)C)ccc2cc1C + [H] | 90.8 |
| C-Si | C=C(c1cc2cc([Si](C)C)ccc2cc1C)N(C)C + [CH3] | 91.4 |
| C-H | [CH2][Si](C)(C)c1ccc2cc(C)c(C(=C)N(C)C)cc2c1 + [H] | 101.5 |
| C-C | C=C(c1[c]cc2ccc([Si](C)(C)C)cc2c1)N(C)C + [CH3] | 103.5 |
| C-Si | C=C(c1cc2c[c]ccc2cc1C)N(C)C + C[Si](C)C | 103.6 |
| C-H | C=C(c1cc2cc([Si](C)(C)C)[c]cc2cc1C)N(C)C + [H] | 110.9 |
| C-H | C=C(c1cc2[c]c([Si](C)(C)C)ccc2cc1C)N(C)C + [H] | 111.2 |
| C-C | C=[C]N(C)C + Cc1[c]cc2cc([Si](C)(C)C)ccc2c1 | 111.4 |
| C-H | [CH]=C(c1cc2cc([Si](C)(C)C)ccc2cc1C)N(C)C + [H] | 112.2 |
| C-H | C=C(c1cc2cc([Si](C)(C)C)c[c]c2cc1C)N(C)C + [H] | 112.5 |
| C-H | C=C(c1cc2cc([Si](C)(C)C)ccc2[c]c1C)N(C)C + [H] | 112.7 |
| C-H | C=C(c1[c]c2cc([Si](C)(C)C)ccc2cc1C)N(C)C + [H] | 113.4 |

C=C(c1ccc(B(O)OCCN)c(S)c1CO)C(F)F

| bond | radicals formed | bond dissociation enthalpy (kcal/mol) |
| --- | --- | --- |
| C-C | [CH2]OB(O)c1ccc(C(=C)C(F)F)c(CO)c1S + [CH2]N | 81.4 |
| C-O | [CH2]c1c(C(=C)C(F)F)ccc(B(O)OCCN)c1S + [OH] | 82.7 |
| C-S | C=C(c1ccc(B(O)OCCN)[c]c1CO)C(F)F + [SH] | 87.0 |
| C-N | [CH2]COB(O)c1ccc(C(=C)C(F)F)c(CO)c1S + [NH2] | 87.2 |
| C-H | C=C(c1ccc(B(O)OCCN)c(S)c1[CH]O)C(F)F + [H] | 88.0 |
| C-H | C=C([C](F)F)c1ccc(B(O)OCCN)c(S)c1CO + [H] | 91.3 |
| C-H | C=C(c1ccc(B(O)OC[CH]N)c(S)c1CO)C(F)F + [H] | 92.2 |
| C-C | C=[C]c1ccc(B(O)OCCN)c(S)c1CO + F[CH]F | 93.9 |
| C-O | C=C(c1ccc(B([O])O)c(S)c1CO)C(F)F + [CH2]CN | 95.5 |
| C-H | C=C(c1ccc(B(O)O[CH]CN)c(S)c1CO)C(F)F + [H] | 96.5 |
| C-C | C=C(c1[c]c(S)c(B(O)OCCN)cc1)C(F)F + [CH2]O | 97.7 |
| N-H | C=C(c1ccc(B(O)OCC[NH])c(S)c1CO)C(F)F + [H] | 100.3 |
| O-H | C=C(c1ccc(B(O)OCCN)c(S)c1C[O])C(F)F + [H] | 105.5 |
| C-F | C=C([CH]F)c1ccc(B(O)OCCN)c(S)c1CO + [F] | 106.3 |
| O-H | C=C(c1ccc(B([O])OCCN)c(S)c1CO)C(F)F + [H] | 110.8 |
| C-H | C=C(c1c[c]c(B(O)OCCN)c(S)c1CO)C(F)F + [H] | 112.4 |
| C-H | C=C(c1[c]cc(B(O)OCCN)c(S)c1CO)C(F)F + [H] | 113.2 |
| C-H | [CH]=C(c1ccc(B(O)OCCN)c(S)c1CO)C(F)F + [H] | 113.8 |
| C-C | C=[C]C(F)F + NCCOB(O)c1cc[c]c(CO)c1S | 114.3 |
| C-B | C=C(c1cc[c]c(S)c1CO)C(F)F + NCCO[B]O | 119.5 |
| B-O | C=C(c1ccc([B]O)c(S)c1CO)C(F)F + NCC[O] | 138.9 |
| B-O | C=C(c1ccc([B]OCCN)c(S)c1CO)C(F)F + [OH] | 149.3 |

C=C(c1cnc2ccccc2n1)C(C)(C)C

| bond | radicals formed | bond dissociation enthalpy (kcal/mol) |
| --- | --- | --- |
| C-C | C=C([C](C)C)c1cnc2ccccc2n1 + [CH3] | 73.8 |
| C-C | C=[C]c1cnc2ccccc2n1 + C[C](C)C | 88.6 |
| C-H | [CH2]C(C)(C)C(=C)c1cnc2ccccc2n1 + [H] | 101.9 |
| C-H | C=C(c1[c]nc2ccccc2n1)C(C)(C)C + [H] | 104.1 |
| C-C | C=[C]C(C)(C)C + [c]1cnc2ccccc2n1 | 106.2 |
| C-H | [CH]=C(c1cnc2ccccc2n1)C(C)(C)C + [H] | 110.9 |
| C-H | C=C(c1cnc2cc[c]cc2n1)C(C)(C)C + [H] | 112.9 |
| C-H | C=C(c1cnc2c[c]ccc2n1)C(C)(C)C + [H] | 113.0 |
| C-H | C=C(c1cnc2ccc[c]c2n1)C(C)(C)C + [H] | 114.6 |
| C-H | C=C(c1cnc2[c]cccc2n1)C(C)(C)C + [H] | 114.6 |

C=C(c1nnn[nH]1)C(N)C(F)F

| bond | radicals formed | bond dissociation enthalpy (kcal/mol) |
| --- | --- | --- |
| C-C | C=C([CH]N)c1nnn[nH]1 + F[CH]F | 74.5 |
| C-N | C=C([CH]C(F)F)c1nnn[nH]1 + [NH2] | 79.8 |
| C-H | C=C([C](N)C(F)F)c1nnn[nH]1 + [H] | 82.9 |
| C-H | C=C(c1nnn[nH]1)C(N)[C](F)F + [H] | 102.1 |
| N-H | C=C(c1nnn[nH]1)C([NH])C(F)F + [H] | 103.5 |
| N-H | C=C(C1=NN=N[N]1)C(N)C(F)F + [H] | 104.0 |
| C-H | [CH]=C(c1nnn[nH]1)C(N)C(F)F + [H] | 112.7 |
| C-F | C=C(c1nnn[nH]1)C(N)[CH]F + [F] | 120.3 |
| C-C | C=[C]C(N)C(F)F + [c]1nnn[nH]1 | 127.7 |

C=C(c1nonc1S)S(N)(=O)=O

| bond | radicals formed | bond dissociation enthalpy (kcal/mol) |
| --- | --- | --- |
| C-S | C=[C]c1nonc1S + N[S](=O)=O | 76.9 |
| N-S | C=C(c1nonc1S)[S](=O)=O + [NH2] | 79.3 |
| S-H | C=C(c1nonc1[S])S(N)(=O)=O + [H] | 85.8 |
| C-S | C=C(c1[c]non1)S(N)(=O)=O + [SH] | 93.7 |
| N-H | C=C(c1nonc1S)S([NH])(=O)=O + [H] | 109.4 |
| C-H | [CH]=C(c1nonc1S)S(N)(=O)=O + [H] | 113.1 |
| C-C | C=[C]S(N)(=O)=O + Sc1[c]non1 | 123.4 |